# Computed bond lengths and angles (gas phase, atoms numbered as in the SMILES, hydrogens last)

## CP(C)C/C(O)=C\c1ccccc1

bond: length (Å)
- C1-P2: 1.835
- P2-C3: 1.837
- P2-C4: 1.858
- C4-C5: 1.488
- C5-O6: 1.371
- C5=C7: 1.342
- C7-C8: 1.469
- C8:C9: 1.399
- C9:C10: 1.391
- C10:C11: 1.390
- C11:C12: 1.391
- C12:C13: 1.388
- C13:C8: 1.400

angle: value (degrees)
- C1-P2-C3: 99.0
- C1-P2-C4: 100.3
- C3-P2-C4: 97.4
- P2-C4-C5: 114.0
- C4-C5-O6: 110.7
- C4-C5-C7: 127.3
- O6-C5-C7: 121.9
- C5-C7-C8: 126.4
- C7-C8-C9: 122.6
- C7-C8-C13: 119.2
- C9-C8-C13: 118.2
- C8-C9-C10: 120.7
- C9-C10-C11: 120.4
- C10-C11-C12: 119.5

## CP(C)C/C(O)=C\c1ccncc1

bond: length (Å)
- C1-P2: 1.831
- P2-C3: 1.831
- P2-C4: 1.858
- C4-C5: 1.495
- C5-O6: 1.366
- C5=C7: 1.342
- C7-C8: 1.465
- C8:C9: 1.397
- C9:C10: 1.389
- C10:N11: 1.335
- N11:C12: 1.337
- C12:C13: 1.387
- C13:C8: 1.398

angle: value (degrees)
- C1-P2-C3: 100.7
- C1-P2-C4: 98.5
- C3-P2-C4: 98.8
- P2-C4-C5: 110.7
- C4-C5-O6: 115.4
- C4-C5-C7: 127.0
- O6-C5-C7: 117.6
- C5-C7-C8: 126.6
- C7-C8-C9: 124.0
- C7-C8-C13: 119.7
- C9-C8-C13: 116.3
- C8-C9-C10: 119.5
- C9-C10-N11: 124.2
- C10-N11-C12: 116.2

## CS(=O)(=O)/C=C(/O)CC(F)(F)F

bond: length (Å)
- C1-S2: 1.764
- S2=O3: 1.435
- S2=O4: 1.432
- S2-C5: 1.747
- C5=C6: 1.342
- C6-O7: 1.352
- C6-C8: 1.496
- C8-C9: 1.510
- C9-F10: 1.342
- C9-F11: 1.335
- C9-F12: 1.334

angle: value (degrees)
- C1-S2-O3: 107.6
- C1-S2-O4: 107.7
- C1-S2-C5: 104.3
- O3-S2-O4: 120.1
- O3-S2-C5: 110.2
- O4-S2-C5: 105.9
- S2-C5-C6: 127.2
- C5-C6-O7: 121.8
- C5-C6-C8: 127.6
- O7-C6-C8: 110.7
- C6-C8-C9: 112.5
- C8-C9-F10: 111.6
- C8-C9-F11: 112.8
- C8-C9-F12: 110.3